# Calculated bonds broken and formed (isolated molecules, 298.15 K, bond dissociation enthalpies in kcal/mol, from a machine-learned potential, ±0.5 kcal/mol)

CC(C)CCC(C)(C)C + Cl (hydrogen chloride) → CC(C)(C)CCl + CC(C)C (isobutane)
Broken: C-C in CC(C)CCC(C)(C)C 88.4, Cl-H in Cl (hydrogen chloride) 103.0
Formed: C-Cl in CC(C)(C)CCl 86.1, C-H in CC(C)C (isobutane) 101.8
ΔH = 191.4 - 187.9 = 3.5 kcal/mol

CSc1ncsn1 + N (ammonia) → CN (methylamine) + Sc1ncsn1
Broken: C-S in CSc1ncsn1 75.6, N-H in N (ammonia) 107.2
Formed: C-N in CN (methylamine) 84.2, S-H in Sc1ncsn1 87.3
ΔH = 182.8 - 171.5 = 11.3 kcal/mol

CC(CN(C)C)CC(F)(F)F + F (hydrogen fluoride) → CC(CF)CC(F)(F)F + CNC (dimethylamine)
Broken: C-N in CC(CN(C)C)CC(F)(F)F 80.7, F-H in F (hydrogen fluoride) 136.3
Formed: C-F in CC(CF)CC(F)(F)F 113.4, N-H in CNC (dimethylamine) 93.8
ΔH = 217.0 - 207.2 = 9.8 kcal/mol

CC(C)C1CC(C(F)(F)F)CO1 + OO (hydrogen peroxide) → OC1CC(C(F)(F)F)CO1 + CC(C)O (2-propanol)
Broken: C-C in CC(C)C1CC(C(F)(F)F)CO1 85.8, O-O in OO (hydrogen peroxide) 50.1
Formed: C-O in OC1CC(C(F)(F)F)CO1 99.7, C-O in CC(C)O (2-propanol) 95.4
ΔH = 135.9 - 195.1 = -59.2 kcal/mol